# Isomers (computed, isolated molecules, 298.15 K)

## C14H17NO (±1.1 kJ/mol)

isomer,enthalpy above the lowest of these (kJ/mol)
C=CC(C=C)OC/C=C\c1ccc(N)cc1,9.2
C=CC(C=C)OC/C=C/c1ccc(N)cc1,0.0

## C16H27N3OS (±4 kJ/mol)

isomer,enthalpy above the lowest of these (kJ/mol)
CC(C)[C@H]1CCC[C@H]1NC(=O)[C@H]1CCNC[C@@H](C#N)CS1,9.8
C=C[C@]1(NC(=O)N[C@H]2CCCNC2)C[C@H]2CCC[C@@H]2CS1,0.0

## C18H19N3O2S (±4 kJ/mol)

isomer,enthalpy above the lowest of these (kJ/mol)
C=Cc1ccc2c(S(=O)(=O)N(C)c3cc(CN)c[nH]3)cccc2c1,129.2
O=C(NC1CCCC1)c1cscc1OCc1nc2ccccc2[nH]1,0.0